**Bond lengths and angles, computed (gas phase, atoms numbered as in the SMILES, hydrogens last)**

**CCO[C@@H]1NN[C@@H]2CC[C@H](CCO)[C@H]21**

| bond | length (Å) |
| --- | --- |
| C1-C2 | 1.508 |
| C2-O3 | 1.430 |
| O3-C4 | 1.398 |
| C4-N5 | 1.489 |
| N5-N6 | 1.473 |
| N6-C7 | 1.462 |
| C7-C8 | 1.513 |
| C8-C9 | 1.553 |
| C9-C10 | 1.569 |
| C10-C11 | 1.524 |
| C11-C12 | 1.524 |
| C12-O13 | 1.413 |
| C10-C14 | 1.526 |
| C14-C4 | 1.511 |
| C14-C7 | 1.513 |
| C1-H15 | 1.089 |
| C1-H16 | 1.088 |
| C1-H17 | 1.089 |
| C2-H18 | 1.094 |
| C2-H19 | 1.091 |
| C4-H20 | 1.097 |
| N5-H21 | 1.016 |
| N6-H22 | 1.011 |
| C7-H23 | 1.101 |
| C8-H24 | 1.088 |
| C8-H25 | 1.090 |
| C9-H26 | 1.090 |
| C9-H27 | 1.089 |
| C10-H28 | 1.096 |
| C11-H29 | 1.094 |
| C11-H30 | 1.093 |
| C12-H31 | 1.089 |
| C12-H32 | 1.097 |
| O13-H33 | 0.966 |
| C14-H34 | 1.097 |

| angle | value (degrees) |
| --- | --- |
| C1-C2-O3 | 107.9 |
| C2-O3-C4 | 113.6 |
| O3-C4-N5 | 109.4 |
| O3-C4-C14 | 114.0 |
| N5-C4-C14 | 102.9 |
| C4-N5-N6 | 107.1 |
| N5-N6-C7 | 104.8 |
| N6-C7-C8 | 123.3 |
| N6-C7-C14 | 103.6 |
| C8-C7-C14 | 102.8 |
| C7-C8-C9 | 100.8 |
| C8-C9-C10 | 107.6 |
| C9-C10-C11 | 111.2 |
| C9-C10-C14 | 101.8 |

**CCO[C@@H]1NN[C@H]2CC[C@@H](CCO)[C@@H]21**

| bond | length (Å) |
| --- | --- |
| C1-C2 | 1.508 |
| C2-O3 | 1.425 |
| O3-C4 | 1.411 |
| C4-N5 | 1.469 |
| N5-N6 | 1.482 |
| N6-C7 | 1.459 |
| C7-C8 | 1.518 |
| C8-C9 | 1.562 |
| C9-C10 | 1.560 |
| C10-C11 | 1.518 |
| C11-C12 | 1.524 |
| C12-O13 | 1.416 |
| C10-C14 | 1.520 |
| C14-C4 | 1.512 |
| C14-C7 | 1.511 |
| C1-H15 | 1.088 |
| C1-H16 | 1.089 |
| C1-H17 | 1.089 |
| C2-H18 | 1.096 |
| C2-H19 | 1.090 |
| C4-H20 | 1.095 |
| N5-H21 | 1.012 |
| N6-H22 | 1.012 |
| C7-H23 | 1.097 |
| C8-H24 | 1.090 |
| C8-H25 | 1.088 |
| C9-H26 | 1.089 |
| C9-H27 | 1.091 |
| C10-H28 | 1.092 |
| C11-H29 | 1.092 |
| C11-H30 | 1.095 |
| C12-H31 | 1.096 |
| C12-H32 | 1.089 |
| O13-H33 | 0.966 |
| C14-H34 | 1.097 |

| angle | value (degrees) |
| --- | --- |
| C1-C2-O3 | 108.0 |
| C2-O3-C4 | 113.1 |
| O3-C4-N5 | 112.6 |
| O3-C4-C14 | 108.6 |
| N5-C4-C14 | 103.2 |
| C4-N5-N6 | 108.6 |
| N5-N6-C7 | 104.0 |
| N6-C7-C8 | 123.0 |
| N6-C7-C14 | 103.0 |
| C8-C7-C14 | 102.3 |
| C7-C8-C9 | 101.7 |
| C8-C9-C10 | 107.1 |
| C9-C10-C11 | 114.4 |
| C9-C10-C14 | 100.8 |